## Bond dissociation enthalpy by substituent, computed (isolated molecules, 298.15 K, ±3 kJ/mol)

substituent: molecule | product | bond dissociation enthalpy (kJ/mol)
H: CC(=O)Nc1cccc(S)c1 | CC(=O)Nc1[c]c(S)ccc1 + [H] | 472.8
cyclopropyl: O=C(CC1CC1)Nc1cccc(S)c1 | O=C(CC1CC1)Nc1[c]c(S)ccc1 + [H] | 473.1
methoxycarbonyl: COC(=O)CC(=O)Nc1cccc(S)c1 | COC(=O)CC(=O)Nc1[c]c(S)ccc1 + [H] | 473.1
hydroxymethyl: O=C(CCO)Nc1cccc(S)c1 | O=C(CCO)Nc1[c]c(S)ccc1 + [H] | 473.2
trifluoromethyl: O=C(CC(F)(F)F)Nc1cccc(S)c1 | O=C(CC(F)(F)F)Nc1[c]c(S)ccc1 + [H] | 473.4
mercapto: O=C(CS)Nc1cccc(S)c1 | O=C(CS)Nc1[c]c(S)ccc1 + [H] | 473.6
chloro: O=C(CCl)Nc1cccc(S)c1 | O=C(CCl)Nc1[c]c(S)ccc1 + [H] | 473.6
cyano: N#CCC(=O)Nc1cccc(S)c1 | N#CCC(=O)Nc1[c]c(S)ccc1 + [H] | 473.7